Vibrations of N#CC[C@H]1C=C[C@H](CF)C=C1, C9H10FN, computed (isolated molecules, harmonic)

Frequencies (harmonic, cm-1): 31, 72, 106, 127, 171, 191, 293, 370, 380, 392, 440, 499, 566, 587, 629, 747, 758, 824, 844, 932, 948, 978, 998, 1008, 1015, 1054, 1065, 1079, 1122, 1133, 1192, 1218, 1228, 1260, 1290, 1305, 1348, 1368, 1392, 1414, 1428, 1453, 1477, 1518, 1688, 1736, 2296, 3009, 3013, 3054, 3061, 3112, 3114, 3154, 3154, 3174, 3185
Zero-point energy: 107.2 kcal/mol
Entropy at 298.15 K (vibrations below 60 cm^-1 counted as 60): 420.3 J/(mol K)
Rotational constants (GHz): 3.542, 0.505, 0.459